Calculated positions (Å), relaxed molecules. Atoms in the order of the SMILES, hydrogens last

C#CCBCC1CCC1

atom x y z
C1 3.664 -1.511 0.988
C2 2.669 -1.321 1.642
C3 1.442 -1.086 2.393
B4 0.161 -0.714 1.558
C5 0.184 -0.536 0.014
C6 -1.056 0.056 -0.623
C7 -1.373 1.549 -0.371
C8 -1.902 1.633 -1.819
C9 -1.076 0.367 -2.137
H10 4.549 -1.682 0.427
H11 1.209 -1.955 3.018
H12 1.594 -0.273 3.112
H13 -0.855 -0.594 2.178
H14 0.378 -1.548 -0.380
H15 1.080 0.022 -0.281
H16 -1.934 -0.542 -0.366
H17 -2.046 1.802 0.445
H18 -0.448 2.118 -0.261
H19 -1.692 2.536 -2.387
H20 -2.970 1.426 -1.860
H21 -0.075 0.630 -2.482
H22 -1.502 -0.374 -2.809

Triple bond: C1#C2

Angles: C1–C2–C3 178°, C2–C3–B4 117°, C3–B4–C5 123°, B4–C5–C6 117°, C5–C6–C7 118°, C5–C6–C9 120°, C7–C6–C9 88°, C6–C7–C8 88°, C7–C8–C9 88°, C6–C9–C8 88°

C#CCC[C@@H](C=O)C(=C)C

atom x y z
C1 -1.970 1.980 2.078
C2 -0.936 1.916 1.462
C3 0.295 1.813 0.679
C4 0.054 1.206 -0.705
C5 -0.517 -0.203 -0.625
C6 -0.815 -0.765 -1.997
O7 -0.516 -0.232 -3.038
C8 0.377 -1.187 0.100
C9 -0.084 -1.906 1.127
C10 1.784 -1.325 -0.406
H11 -2.874 2.050 2.630
H12 1.013 1.205 1.234
H13 0.733 2.806 0.572
H14 -0.636 1.835 -1.267
H15 0.990 1.198 -1.263
H16 -1.473 -0.178 -0.091
H17 -1.328 -1.745 -1.990
H18 -1.095 -1.780 1.489
H19 0.544 -2.626 1.632
H20 1.801 -1.517 -1.480
H21 2.353 -0.409 -0.242
H22 2.299 -2.138 0.101

Double bonds: C6=O7, C8=C9
Triple bond: C1#C2

Angles: C1–C2–C3 178°, C2–C3–C4 112°, C3–C4–C5 112°, C4–C5–C6 112°, C4–C5–C8 114°, C6–C5–C8 108°, C5–C6–O7 125°, C5–C8–C9 121°, C5–C8–C10 117°, C9–C8–C10 122°

C5 [C@@H]: H16, C6, C8 clockwise seen from C4

[SiH3]c1nccc(C2CCC2)n1

atom x y z
Si1 -0.720 3.440 -1.060
C2 -0.872 1.977 0.119
N3 -1.641 2.183 1.202
C4 -1.759 1.157 2.044
C5 -1.129 -0.059 1.826
C6 -0.353 -0.184 0.679
C7 0.372 -1.443 0.339
C8 0.166 -2.050 -1.073
C9 1.663 -2.427 -1.081
C10 1.882 -1.352 0.003
N11 -0.227 0.841 -0.176
H12 -0.201 4.601 -0.316
H13 -2.055 3.764 -1.595
H14 0.195 3.091 -2.160
H15 -2.378 1.318 2.919
H16 -1.236 -0.878 2.522
H17 0.195 -2.195 1.109
H18 -0.573 -2.842 -1.174
H19 -0.043 -1.253 -1.783
H20 2.205 -2.324 -2.017
H21 1.821 -3.429 -0.685
H22 2.095 -0.383 -0.444
H23 2.587 -1.555 0.805

Aromatic bonds: C2:N3, C2:N11, N3:C4, C4:C5, C5:C6, C6:N11

Angles: Si1–C2–N3 116°, Si1–C2–N11 119°, N3–C2–N11 126°, C2–N3–C4 116°, N3–C4–C5 122°, C4–C5–C6 118°, C5–C6–C7 122°, C5–C6–N11 121°, C7–C6–N11 117°, C6–C7–C8 118°, C6–C7–C10 118°, C8–C7–C10 87°, C7–C8–C9 88°, C8–C9–C10 88°, C7–C10–C9 88°, C2–N11–C6 118°

C#C[C@@H]1C=C(c2ccc(Cl)cc2)C1

atom x y z
C1 -1.832 2.090 -3.853
C2 -0.883 1.717 -3.211
C3 0.250 1.252 -2.423
C4 0.175 -0.167 -1.888
C5 0.219 0.211 -0.597
C6 0.225 -0.485 0.680
C7 0.145 -1.881 0.747
C8 0.154 -2.536 1.968
C9 0.245 -1.789 3.138
Cl10 0.257 -2.604 4.665
C11 0.323 -0.405 3.102
C12 0.312 0.239 1.870
C13 0.274 1.691 -0.916
H14 -2.667 2.422 -4.420
H15 1.182 1.480 -2.942
H16 0.110 -1.117 -2.399
H17 0.074 -2.456 -0.166
H18 0.092 -3.612 2.022
H19 0.392 0.155 4.021
H20 0.372 1.318 1.833
H21 1.182 2.212 -0.613
H22 -0.600 2.266 -0.617

Double bond: C4=C5
Triple bond: C1#C2
Aromatic bonds: C6:C7, C6:C12, C7:C8, C8:C9, C9:C11, C11:C12

Angles: C1–C2–C3 179°, C2–C3–C4 117°, C2–C3–C13 116°, C4–C3–C13 86°, C3–C4–C5 94°, C4–C5–C6 135°, C4–C5–C13 94°, C6–C5–C13 131°, C5–C6–C7 121°, C5–C6–C12 120°, C7–C6–C12 119°, C6–C7–C8 121°, C7–C8–C9 119°, C8–C9–Cl10 119°, C8–C9–C11 121°, Cl10–C9–C11 120°, C9–C11–C12 119°, C6–C12–C11 121°, C3–C13–C5 86°

COC(=O)/C=C(\C#N)C1CC1

atom x y z
C1 -2.753 1.512 2.420
O2 -1.487 1.360 1.767
C3 -1.505 0.506 0.729
O4 -2.484 -0.089 0.363
C5 -0.157 0.416 0.128
C6 0.128 -0.324 -0.953
C7 -0.868 -1.086 -1.661
N8 -1.554 -1.732 -2.333
C9 1.490 -0.461 -1.529
C10 2.719 -0.138 -0.736
C11 2.376 -1.573 -1.021
H12 -2.589 2.242 3.203
H13 -3.074 0.561 2.838
H14 -3.501 1.861 1.715
H15 0.623 0.993 0.600
H16 1.533 -0.287 -2.595
H17 2.602 0.206 0.280
H18 3.544 0.306 -1.271
H19 1.994 -2.161 -0.202
H20 2.965 -2.113 -1.745

Double bonds: C3=O4, C5=C6
Triple bond: C7#N8

Angles: C1–O2–C3 114°, O2–C3–O4 124°, O2–C3–C5 110°, O4–C3–C5 126°, C3–C5–C6 124°, C5–C6–C7 123°, C5–C6–C9 124°, C7–C6–C9 113°, C6–C7–N8 172°, C6–C9–C10 122°, C6–C9–C11 118°, C10–C9–C11 60°, C9–C10–C11 60°, C9–C11–C10 60°

C5=C6 Z: C3 and C7 on the same side

C=C[C@@H](CF)C[C@@H](C=C)C(=O)O

atom x y z
C1 -1.132 -3.137 -1.314
C2 -1.256 -1.812 -1.355
C3 -0.170 -0.849 -0.978
C4 0.183 0.055 -2.147
F5 -0.882 0.913 -2.415
C6 -0.597 -0.050 0.259
C7 0.406 1.022 0.718
C8 -0.068 1.672 1.985
C9 -0.354 2.969 2.079
C10 1.769 0.397 0.895
O11 2.720 0.581 0.180
O12 1.810 -0.447 1.948
H13 -0.207 -3.605 -1.001
H14 -1.950 -3.788 -1.591
H15 -2.194 -1.369 -1.671
H16 0.736 -1.422 -0.749
H17 0.365 -0.531 -3.046
H18 1.056 0.669 -1.931
H19 -0.773 -0.748 1.079
H20 -1.542 0.454 0.052
H21 0.517 1.779 -0.055
H22 -0.190 1.022 2.843
H23 -0.716 3.397 3.003
H24 -0.236 3.633 1.233
H25 2.706 -0.804 1.975

Double bonds: C1=C2, C8=C9, C10=O11

Angles: C1–C2–C3 124°, C2–C3–C4 111°, C2–C3–C6 110°, C4–C3–C6 112°, C3–C4–F5 110°, C3–C6–C7 115°, C6–C7–C8 110°, C6–C7–C10 110°, C8–C7–C10 111°, C7–C8–C9 123°, C7–C10–O11 125°, C7–C10–O12 112°, O11–C10–O12 122°

C3 [C@@H]: H16, C4, C6 clockwise seen from C2
C7 [C@@H]: H21, C8, C10 clockwise seen from C6